Computed forces (±9 kJ/mol/nm), one bond to hydrogen stretched or pressed. Atoms in the order of the SMILES, hydrogens last

molecule	bond	relaxed length (nm)	length (nm)	force on H, away from its neighbour (kJ/mol/nm)	energy above the relaxed shape (kJ/mol)
N#CCC(=O)C(=O)CN	C8–H13	0.1091	0.0960	6143	35.5
C#CC/C=C\C(=O)Cc1ccc(C(F)(F)F)cc1	C5–H23	0.1083	0.0954	6338	36.0
CCC(=O)/C=C\[C@H](O)c1ccc(F)cc1	C11–H26	0.1080	0.1187	-2720	16.2
CO/C(CC1CCC1)=N/CN	C5–H17	0.1092	0.1004	3511	14.0
N#C/C=N\OC(=O)Cc1ccc(N)cc1	C8–H18	0.1087	0.1196	-2609	15.8
CSC(=O)CC(=O)CCO	C5–H14	0.1087	0.1196	-2591	15.6